Calculated conformers (isolated molecules, atoms numbered as in the SMILES, hydrogens last, ±0.4 kJ/mol):

**C=C(C)[C@H]1C=C(Br)C1**

conformer	shape	energy above the lowest (kJ/mol)
1	C1-C2-C4-C5 0°	0.0
2	C1-C2-C4-C5 140°	1.0

**C=C(C)[C@H]1C=C(C#CC)C1**

conformer	shape	energy above the lowest (kJ/mol)
1	C1-C2-C4-C5 2°	0.0
2	C1-C2-C4-C5 140°	0.9
3	C1-C2-C4-C5 140°	0.9

**C=C(C)[C@H]1C=C(C(C)C)C1**

conformer	shape	energy above the lowest (kJ/mol)
1	C1-C2-C4-C5 4°; C5-C6-C7-C8 -122°	0.0
2	C1-C2-C4-C5 140°; C5-C6-C7-C8 -1°	0.9
3	C1-C2-C4-C5 141°; C5-C6-C7-C8 -118°	2.6

**C=C(C)[C@H]1C=C(CC(C)=O)C1**

conformer	shape	energy above the lowest (kJ/mol)
1	C1-C2-C4-C5 2°; C5-C6-C7-C8 116°; C6-C7-C8-C9 -63°	0.0
2	C1-C2-C4-C5 140°; C5-C6-C7-C8 113°; C6-C7-C8-C9 -83°	1.4
3	C1-C2-C4-C5 141°; C5-C6-C7-C8 116°; C6-C7-C8-C9 173°	1.5
4	C1-C2-C4-C5 141°; C5-C6-C7-C8 117°; C6-C7-C8-C9 178°	1.5
5	C1-C2-C4-C5 141°; C5-C6-C7-C8 -117°; C6-C7-C8-C9 177°	4.0

**C=C(C)[C@H]1C=C(OC(F)(F)F)C1**

conformer	shape	energy above the lowest (kJ/mol)
1	C1-C2-C4-C5 1°; C5-C6-O7-C8 -4°; C6-O7-C8-F9 60°	0.0
2	C1-C2-C4-C5 140°; C5-C6-O7-C8 3°; C6-O7-C8-F9 -61°	1.1
3	C1-C2-C4-C5 1°; C5-C6-O7-C8 -179°; C6-O7-C8-F9 -180°	2.4
4	C1-C2-C4-C5 140°; C5-C6-O7-C8 163°; C6-O7-C8-F9 -177°	2.9
5	C1-C2-C4-C5 140°; C5-C6-O7-C8 -179°; C6-O7-C8-F9 61°	3.4

**C=CC1=C[C@H](B(O)O)C1**

conformer	shape	energy above the lowest (kJ/mol)
1	C1-C2-C3-C4 -179°; C4-C5-B6-O7 -30°; C5-B6-O7-H15 3°; C5-B6-O8-H16 178°	0.0
2	C1-C2-C3-C4 -180°; C4-C5-B6-O7 -117°; C5-B6-O7-H15 0°; C5-B6-O8-H16 -180°	6.5
3	C1-C2-C3-C4 180°; C4-C5-B6-O7 -96°; C5-B6-O7-H15 176°; C5-B6-O8-H16 -178°	17.0
4	C1-C2-C3-C4 179°; C4-C5-B6-O7 154°; C5-B6-O7-H15 177°; C5-B6-O8-H16 -177°	18.5